Calculated electron affinities of radicals (isolated molecules, 298.15 K, ±1.9 kJ/mol)

radical	anion	electron affinity (kJ/mol)
Nc1nc([O])cs1	Nc1nc([O-])cs1	181.8
[NH]c1nc(O)cs1	[NH-]c1nc(O)cs1	196.1
[NH]c1nccs1	[NH-]c1nccs1	196.5
Nc1nc(C[O])cs1	Nc1nc(C[O-])cs1	202.4
Nc1nc([S])cs1	Nc1nc([S-])cs1	212.7
[NH]c1nc(F)cs1	[NH-]c1nc(F)cs1	220.2
[NH]c1nc(CO)cs1	[NH-]c1nc(CO)cs1	223.3
[NH]c1nc(Cl)cs1	[NH-]c1nc(Cl)cs1	230.4
[NH]c1nc(Br)cs1	[NH-]c1nc(Br)cs1	234.2
[NH]c1nc(C=O)cs1	[NH-]c1nc(C=O)cs1	244.2
O=C(O)c1csc([S])n1	O=C(O)c1csc([S-])n1	327.8
[O]c1nc(C(=O)O)cs1	O=C(O)c1csc([O-])n1	332.8
[O]C(=O)c1csc(O)n1	O=C([O-])c1csc(O)n1	355.2
[O]C(=O)c1csc(S)n1	O=C([O-])c1csc(S)n1	362.1
[O]C(=O)c1csc(Cl)n1	O=C([O-])c1csc(Cl)n1	372.1
[O]C(=O)c1csc([N+](=O)[O-])n1	O=C([O-])c1csc([N+](=O)[O-])n1	402.3